**Bond dissociation enthalpy by substituent, calculated (isolated molecules, 298.15 K, machine-learned potential, ±2 kJ/mol)**

substituent: molecule | product | bond dissociation enthalpy (kJ/mol)
- isopropyl: COC(CC(C)C)(OC)C(C)C | [CH2]OC(CC(C)C)(OC)C(C)C + [H] | 401
- H: COC(C)(OC)C(C)C | [CH2]OC(C)(OC)C(C)C + [H] | 401
- acetoxy: COC(COC(C)=O)(OC)C(C)C | [CH2]OC(COC(C)=O)(OC)C(C)C + [H] | 402
- nitro: COC(C[N+](=O)[O-])(OC)C(C)C | [CH2]OC(C[N+](=O)[O-])(OC)C(C)C + [H] | 404
- carboxy: COC(CC(=O)O)(OC)C(C)C | [CH2]OC(CC(=O)O)(OC)C(C)C + [H] | 405
- phenoxy: COC(COc1ccccc1)(OC)C(C)C | [CH2]OC(COc1ccccc1)(OC)C(C)C + [H] | 407
- acetamido: COC(CNC(C)=O)(OC)C(C)C | [CH2]OC(CNC(C)=O)(OC)C(C)C + [H] | 407
- 2-furyl: COC(Cc1ccco1)(OC)C(C)C | [CH2]OC(Cc1ccco1)(OC)C(C)C + [H] | 408